Conformers, calculated (isolated molecules, atoms numbered as in the SMILES, hydrogens last, machine-learned potential, ±0.1 kcal/mol):

**COC(=O)c1cccnc1-c1ccccc1**

| conformer | shape | energy above the lowest (kcal/mol) |
| --- | --- | --- |
| 1 | C1-O2-C3-O4 6°; O2-C3-C5-C6 -133°; N9-C10-C11-C12 -137° | 0.00 |
| 2 | C1-O2-C3-O4 -1°; O2-C3-C5-C6 -43°; N9-C10-C11-C12 135° | 1.14 |

**N#CO/N=C/OB(O)c1cnncn1**

| conformer | shape | energy above the lowest (kcal/mol) |
| --- | --- | --- |
| 1 | C2-O3-N4-C5 179°; N4-C5-O6-B7 179°; C5-O6-B7-O8 0°; O6-B7-O8-H16 180°; O6-B7-C9-C10 0° | 0.00 |
| 2 | C2-O3-N4-C5 -180°; N4-C5-O6-B7 179°; C5-O6-B7-O8 180°; O6-B7-O8-H16 0°; O6-B7-C9-C10 -180° | 3.22 |
| 3 | C2-O3-N4-C5 -179°; N4-C5-O6-B7 58°; C5-O6-B7-O8 -159°; O6-B7-O8-H16 6°; O6-B7-C9-C10 -164° | 3.74 |
| 4 | C2-O3-N4-C5 178°; N4-C5-O6-B7 -180°; C5-O6-B7-O8 2°; O6-B7-O8-H16 -177°; O6-B7-C9-C10 -167° | 6.75 |